Computed positions (Å) and forces (eV/Å, ±0.009), a distorted molecule. Atoms in the order of the SMILES, hydrogens last

NC[C@@H]1O[C@H]1[C@H]1CO1

Energy above the relaxed shape: 1.216 eV

{"atoms": ["N", "C", "C", "O", "C", "C", "C", "O", "H", "H", "H", "H", "H", "H", "H", "H", "H"],
 "positions": [[-1.284, 1.033, 2.078], [0.11, 0.815, 1.961], [0.568, 0.424, 0.621], [-0.125, 1.025, -0.614], [-0.337, -0.5, -0.263], [0.128, -1.326, -1.354], [0.443, -0.938, -2.664], [1.546, -1.124, -1.801], [-1.579, 1.349, 2.934], [-1.62, 1.63, 1.336], [0.641, 1.762, 2.088], [0.524, 0.219, 2.683], [1.584, 0.287, 0.408], [-1.334, -0.698, 0.109], [0.018, -2.413, -1.158], [0.207, 0.164, -2.929], [0.307, -1.568, -3.521]],
 "forces": [[-0.621, -1.535, -2.453], [0.485, 3.345, -1.327], [-3.463, -2.213, -3.966], [0.182, -2.382, 2.809], [0.93, 4.465, 0.711], [1.719, -3.014, 1.751], [-0.56, 3.535, -2.325], [-0.923, 0.002, 0.134], [-0.56, 0.863, 2.164], [0.05, 0.029, 0.103], [0.333, 0.407, 0.326], [0.616, -1.964, 1.702], [1.352, 0.053, 0.079], [0.005, 0.083, 0.043], [-0.341, 0.723, -0.212], [0.584, -1.772, 0.532], [0.213, -0.623, -0.07]]}

Bond to hydrogen, length, relaxed length, force on H away from its neighbour:
N1–H9 0.959 1.010 2.388
N1–H10 1.010 1.012 -0.075
C2–H11 1.093 1.097 0.552
C2–H12 1.024 1.092 2.593
C3–H13 1.047 1.085 1.289
C5–H14 1.082 1.084 -0.005
C6–H15 1.110 1.085 -0.712
C7–H16 1.158 1.082 -1.928
C7–H17 1.072 1.082 0.395